Bond dissociation enthalpy by substituent (calculated, gas phase, 298.15 K, ±2 kJ/mol):

substituent	molecule	product	bond dissociation enthalpy (kJ/mol)
benzyl	C=CCCCCCCc1ccccc1	[CH2]CC=C + [CH2]CCCc1ccccc1	372
aminomethyl	C=CCCCCCCN	[CH2]CC=C + [CH2]CCCN	373
vinyl	C=CCCCCCC=C	[CH2]CC=C + [CH2]CCC=C	373
formyl	C=CCCCCCC=O	[CH2]CC=C + [CH2]CCC=O	373
carboxy	C=CCCCCCC(=O)O	[CH2]CC=C + [CH2]CCC(=O)O	374
trifluoromethyl	C=CCCCCCC(F)(F)F	[CH2]CC=C + [CH2]CCC(F)(F)F	375
methylsulfonyl	C=CCCCCCS(C)(=O)=O	[CH2]CC=C + [CH2]CCS(C)(=O)=O	375
nitro	C=CCCCCC[N+](=O)[O-]	[CH2]CC=C + [CH2]CC[N+](=O)[O-]	376